Proton affinities (computed, gas phase, 298.15 K, from a machine-learned potential, ±2 kJ/mol)

CN=NCC(=O)OC:

ion formed: atom, proton affinity (kJ/mol)
- CN=NCC(=[OH+])OC: O, 852

C=CCc1cccc(OP(=O)(O)O)c1:

- C=CCc1cccc(OP(O)(O)=[OH+])c1: O, 864
- C=CCc1cccc([OH+]P(=O)(O)O)c1: O, 744
- C=CCc1cccc(OP(=O)(O)[OH2+])c1: O, 726

ClC1CCCC(C2CC2)O1:

- ClC1CCCC(C2CC2)[OH+]1: O, 825

Sc1nc(Cc2ccccc2)c[nH]1:

- Sc1[nH]cc(Cc2ccccc2)[nH+]1: N, 971
- [SH2+]c1nc(Cc2ccccc2)c[nH]1: S, 776

C=CCCSCC#N:

- C=CCC[SH+]CC#N: S, 804
- C=CCCSCC#[NH+]: N, 798

Clc1nonc1Br:

- Clc1no[nH+]c1Br: N, 757
- Clc1[nH+]onc1Br: N, 755

CCC(=O)CCC(=O)CC(=O)O:

- CCC(=[OH+])CCC(=O)CC(=O)O: O, 886